Conformers, calculated (isolated molecules, atoms numbered as in the SMILES, hydrogens last, from a machine-learned potential, ±0.1 kcal/mol)

C=C[C@@H](C=O)OC/C=C\CO

conformer,shape,energy above the lowest (kcal/mol)
1,C1-C2-C3-C4 105°; C2-C3-C4-O5 -102°; C2-C3-O6-C7 165°; C3-O6-C7-C8 77°; O6-C7-C8-C9 -112°; hydrogen bond O11-H···O5 2.04 Å,0.00
2,C1-C2-C3-C4 104°; C2-C3-C4-O5 -110°; C2-C3-O6-C7 166°; C3-O6-C7-C8 82°; O6-C7-C8-C9 -118°; hydrogen bond O11-H···O5 2.00 Å,0.50
3,C1-C2-C3-C4 -115°; C2-C3-C4-O5 -96°; C2-C3-O6-C7 163°; C3-O6-C7-C8 72°; O6-C7-C8-C9 69°; hydrogen bond O11-H···O6 2.01 Å,1.32
4,C1-C2-C3-C4 106°; C2-C3-C4-O5 127°; C2-C3-O6-C7 114°; C3-O6-C7-C8 62°; O6-C7-C8-C9 59°; hydrogen bond O11-H···O6 2.04 Å,1.37
5,C1-C2-C3-C4 -124°; C2-C3-C4-O5 124°; C2-C3-O6-C7 172°; C3-O6-C7-C8 -61°; O6-C7-C8-C9 106°,1.85

C=C[C@@H](C=O)OC/C=C/NC(C)=O

conformer,shape,energy above the lowest (kcal/mol)
1,C1-C2-C3-C4 -116°; C2-C3-C4-O5 -88°; C2-C3-O6-C7 169°; C3-O6-C7-C8 -179°; O6-C7-C8-C9 -117°,0.00
2,C1-C2-C3-C4 98°; C2-C3-C4-O5 111°; C2-C3-O6-C7 151°; C3-O6-C7-C8 63°; O6-C7-C8-C9 -117°,0.51
3,C1-C2-C3-C4 122°; C2-C3-C4-O5 -28°; C2-C3-O6-C7 73°; C3-O6-C7-C8 -176°; O6-C7-C8-C9 -116°,0.73
4,C1-C2-C3-C4 31°; C2-C3-C4-O5 -94°; C2-C3-O6-C7 167°; C3-O6-C7-C8 174°; O6-C7-C8-C9 116°,1.14
5,C1-C2-C3-C4 105°; C2-C3-C4-O5 -106°; C2-C3-O6-C7 170°; C3-O6-C7-C8 175°; O6-C7-C8-C9 116°,1.20

C=C[C@@H](C=O)OC/C=C/OC(C)=O

conformer,shape,energy above the lowest (kcal/mol)
1,C1-C2-C3-C4 -119°; C2-C3-C4-O5 -84°; C2-C3-O6-C7 159°; C3-O6-C7-C8 68°; O6-C7-C8-C9 -113°,0.00
2,C1-C2-C3-C4 98°; C2-C3-C4-O5 118°; C2-C3-O6-C7 167°; C3-O6-C7-C8 -71°; O6-C7-C8-C9 119°,1.19
3,C1-C2-C3-C4 -117°; C2-C3-C4-O5 -88°; C2-C3-O6-C7 160°; C3-O6-C7-C8 -81°; O6-C7-C8-C9 -8°,1.22
4,C1-C2-C3-C4 112°; C2-C3-C4-O5 -75°; C2-C3-O6-C7 70°; C3-O6-C7-C8 176°; O6-C7-C8-C9 120°,1.34
5,C1-C2-C3-C4 112°; C2-C3-C4-O5 122°; C2-C3-O6-C7 161°; C3-O6-C7-C8 -78°; O6-C7-C8-C9 -5°,1.72